Calculated conformers (isolated molecules, atoms numbered as in the SMILES, hydrogens last, from a machine-learned potential, ±0.1 kcal/mol)

**Cc1ccc(/C=C\[C@H](O)OC(F)(F)F)cc1**

conformer	shape	ΔE (kcal/mol)
1	C4-C5-C6-C7 -147°; C6-C7-C8-O9 -93°; C7-C8-O9-H25 -42°; C7-C8-O10-C11 -148°; C8-O10-C11-F12 -176°	0.00
2	C4-C5-C6-C7 34°; C6-C7-C8-O9 -93°; C7-C8-O9-H25 -42°; C7-C8-O10-C11 -148°; C8-O10-C11-F12 64°	0.00
3	C4-C5-C6-C7 138°; C6-C7-C8-O9 -133°; C7-C8-O9-H25 173°; C7-C8-O10-C11 -159°; C8-O10-C11-F12 -51°	0.15
4	C4-C5-C6-C7 -135°; C6-C7-C8-O9 35°; C7-C8-O9-H25 -46°; C7-C8-O10-C11 -144°; C8-O10-C11-F12 -176°	1.63
5	C4-C5-C6-C7 -135°; C6-C7-C8-O9 34°; C7-C8-O9-H25 -46°; C7-C8-O10-C11 -144°; C8-O10-C11-F12 64°	1.65

**Cc1ccc(/C=C/[C@H](O)[S@](C)=O)cc1**

conformer	shape	ΔE (kcal/mol)
1	C4-C5-C6-C7 165°; C6-C7-C8-O9 3°; C7-C8-O9-H23 -86°; C7-C8-S10-C11 -161°; hydrogen bond O9-H···O12 1.93 Å	0.00
2	C4-C5-C6-C7 -167°; C6-C7-C8-O9 -137°; C7-C8-O9-H23 -160°; C7-C8-S10-C11 -86°; hydrogen bond O9-H···O12 2.10 Å	0.18
3	C4-C5-C6-C7 7°; C6-C7-C8-O9 -128°; C7-C8-O9-H23 -84°; C7-C8-S10-C11 -166°; hydrogen bond O9-H···O12 1.97 Å	0.50
4	C4-C5-C6-C7 -163°; C6-C7-C8-O9 21°; C7-C8-O9-H23 -167°; C7-C8-S10-C11 -76°; hydrogen bond O9-H···O12 2.22 Å	1.24

**Cc1ccc(/C=C/[C@H](O)[S@@](C)=O)cc1**

conformer	shape	ΔE (kcal/mol)
1	C4-C5-C6-C7 4°; C6-C7-C8-O9 5°; C7-C8-O9-H23 -161°; C7-C8-S10-C11 55°; hydrogen bond O9-H···O12 2.02 Å	0.00
2	C4-C5-C6-C7 12°; C6-C7-C8-O9 -147°; C7-C8-O9-H23 -158°; C7-C8-S10-C11 50°; hydrogen bond O9-H···O12 1.99 Å	0.24
3	C4-C5-C6-C7 -10°; C6-C7-C8-O9 -149°; C7-C8-O9-H23 -159°; C7-C8-S10-C11 51°; hydrogen bond O9-H···O12 2.01 Å	0.24
4	C4-C5-C6-C7 -174°; C6-C7-C8-O9 -125°; C7-C8-O9-H23 -72°; C7-C8-S10-C11 -45°; hydrogen bond O9-H···O12 2.25 Å	3.26
5	C4-C5-C6-C7 -12°; C6-C7-C8-O9 -10°; C7-C8-O9-H23 -45°; C7-C8-S10-C11 -167°	3.82

**Cc1ccc(/C=C\[C@H](O)[S@](C)=O)cc1**

conformer	shape	ΔE (kcal/mol)
1	C4-C5-C6-C7 -44°; C6-C7-C8-O9 -141°; C7-C8-O9-H23 -86°; C7-C8-S10-C11 -164°; hydrogen bond O9-H···O12 1.95 Å	0.00
2	C4-C5-C6-C7 -132°; C6-C7-C8-O9 -142°; C7-C8-O9-H23 -159°; C7-C8-S10-C11 -87°; hydrogen bond O9-H···O12 2.09 Å	0.11
3	C4-C5-C6-C7 -142°; C6-C7-C8-O9 -102°; C7-C8-O9-H23 -79°; C7-C8-S10-C11 -167°; hydrogen bond O9-H···O12 2.03 Å	0.25
4	C4-C5-C6-C7 80°; C6-C7-C8-O9 -156°; C7-C8-O9-H23 -89°; C7-C8-S10-C11 -160°; hydrogen bond O9-H···O12 1.92 Å	1.49

**Cc1ccc(/C=C\[C@H](O)[S@@](C)=O)cc1**

conformer	shape	ΔE (kcal/mol)
1	C4-C5-C6-C7 -37°; C6-C7-C8-O9 -145°; C7-C8-O9-H23 -160°; C7-C8-S10-C11 50°; hydrogen bond O9-H···O12 2.01 Å	0.00
2	C4-C5-C6-C7 -141°; C6-C7-C8-O9 -105°; C7-C8-O9-H23 -63°; C7-C8-S10-C11 -52°	3.25
3	C4-C5-C6-C7 -45°; C6-C7-C8-O9 -131°; C7-C8-O9-H23 -34°; C7-C8-S10-C11 -173°	3.85
4	C4-C5-C6-C7 -51°; C6-C7-C8-O9 16°; C7-C8-O9-H23 -160°; C7-C8-S10-C11 58°; hydrogen bond O9-H···O12 1.98 Å	4.02
5	C4-C5-C6-C7 132°; C6-C7-C8-O9 16°; C7-C8-O9-H23 -160°; C7-C8-S10-C11 58°; hydrogen bond O9-H···O12 1.99 Å	4.04

**N#C[C@H](O)/C=C/C1CC1**

conformer	shape	ΔE (kcal/mol)
1	C2-C3-O4-H11 -70°; C2-C3-C5-C6 5°; C5-C6-C7-C8 -88°	0.00
2	C2-C3-O4-H11 -71°; C2-C3-C5-C6 5°; C5-C6-C7-C8 -35°	0.30
3	C2-C3-O4-H11 65°; C2-C3-C5-C6 -1°; C5-C6-C7-C8 -89°	1.01
4	C2-C3-O4-H11 -62°; C2-C3-C5-C6 135°; C5-C6-C7-C8 -88°	1.24
5	C2-C3-O4-H11 50°; C2-C3-C5-C6 -120°; C5-C6-C7-C8 18°	1.25